Geometry and vibrations of CC(C)c1nc(F)ncc1Cl, C7H8ClFN2, computed (isolated molecules, Å, at the energy minimum)

Vibrational wavenumbers, cm⁻¹: 24, 96, 131, 170, 223, 237, 263, 303, 339, 354, 404, 442, 473, 547, 587, 701, 722, 740, 812, 898, 940, 973, 979, 985, 1077, 1127, 1138, 1191, 1220, 1250, 1336, 1343, 1386, 1401, 1417, 1436, 1462, 1494, 1498, 1509, 1522, 1594, 1622, 3037, 3048, 3073, 3118, 3122, 3124, 3140, 3196
Zero-point energy: 378 kJ/mol
Entropy at 298.15 K (vibrations below 60 cm^-1 counted as 60): 419.7 J/(mol K)
Rotational constants (GHz): 1.178, 0.851, 0.542

19
CC(C)c1nc(F)ncc1Cl
C -0.04 -0.32 -2.06
C 0.11 0.70 -0.92
C 1.50 1.33 -0.94
C -0.18 0.01 0.38
N 0.84 -0.60 1.00
C 0.56 -1.23 2.12
F 1.58 -1.83 2.70
N -0.59 -1.35 2.75
C -1.61 -0.75 2.14
C -1.45 -0.06 0.95
Cl -2.82 0.68 0.20
H -1.04 -0.75 -2.07
H 0.68 -1.13 -1.93
H 0.14 0.16 -3.02
H -0.64 1.48 -1.06
H 1.66 1.84 -1.89
H 2.27 0.57 -0.81
H 1.61 2.06 -0.14
H -2.58 -0.81 2.61